Proton affinities, computed (gas phase, 298.15 K, ±2 kJ/mol):

CSNC(=S)NC(=O)O:

ion formed	atom	proton affinity (kJ/mol)
CSNC(=[SH+])NC(=O)O	S	893.3
CSNC(=S)NC(O)=[OH+]	O	864.6
C[SH+]NC(=S)NC(=O)O	S	820.2

CSNC(=S)NC(C)C:

ion formed	atom	proton affinity (kJ/mol)
CSNC(=[SH+])NC(C)C	S	924.6

CSNC(=S)NO:

ion formed	atom	proton affinity (kJ/mol)
CSNC(=[SH+])NO	S	889.9
C[SH+]NC(=S)NO	S	806.4